Calculated tautomeric equilibria (gas phase, 298.15 K, ±0.03 eV)

tautomer A: tautomer B | ΔH (A to B) (eV) | ΔG (A to B) (eV) | B at equilibrium (%)
C=Cc1ccc(C(N)=O)cc1N: C=Cc1ccc(C(=N)O)cc1N | 0.511 | 0.523 | <1
C=Cc1ccc(NC(C)=O)c(OC)c1: C=C(O)N=C1C=CC(=CC)C=C1OC | 1.725 | 1.751 | <1
C=Cc1ccc(NC(C)=O)c(OC)c1: C=Cc1ccc(NC(=C)O)c(OC)c1 | 1.111 | 1.140 | <1
C=Cc1ccc(NC(C)=O)c(OC)c1: CC=C1C=CC(=NC(C)=O)C(OC)=C1 | 0.999 | 0.995 | <1
C=Cc1ccc(NC(C)=O)c(OC)c1: C=Cc1ccc(N=C(C)O)c(OC)c1 | 0.518 | 0.547 | <1
C=Cc1ccc(S(C)(=O)=O)cc1C(N)=O: C=Cc1ccc(S(C)(=O)=O)cc1C(=N)O | 0.538 | 0.550 | <1
C=Cc1ccc(S)c(C=C)c1: C=CC1=CC(C=C)C(=S)C=C1 | 1.189 | 1.196 | <1
C=Cc1ccc(S)c(C=C)c1: C=CC1=CC(=CC)C=CC1=S | 0.511 | 0.515 | <1